Reaction thermochemistry, calculated (gas phase, 298.15 K, ±0.8 kcal/mol)

| reaction | type | reaction enthalpy (kcal/mol) | Gibbs energy of reaction (kcal/mol) |
| --- | --- | --- | --- |
| O=CC1CN([N+](=O)[O-])CCO1 + hydrogen peroxide (OO) ⇌ O=C(O)C1CN([N+](=O)[O-])CCO1 + water (O) | oxidation of the C(=O)-H group with hydrogen peroxide | -87.1 | -85.3 |
| O=CC1CN([N+](=O)[O-])CCO1 + chlorine (ClCl) ⇌ O=CC1CN([N+](=O)[O-])CC(Cl)O1 + hydrogen chloride (Cl) | chlorination of a saturated carbon | -30.0 | -29.0 |
| O=CC1CN([N+](=O)[O-])CCO1 + hydroxylamine (NO) ⇌ O=[N+]([O-])N1CCOC(C=NO)C1 + water (O) | oxime formation | -14.1 | -12.2 |
| O=CC1CN([N+](=O)[O-])CCO1 + hydrogen ([H][H]) ⇌ O=[N+]([O-])N1CCOC(CO)C1 | hydrogenation of the C=O bond | -21.4 | -12.2 |
| O=CC1CN([N+](=O)[O-])CCO1 + methane (C) ⇌ formaldehyde (C=O) + CC1CN([N+](=O)[O-])CCO1 | exchange of groups with methane | 5.7 | 4.9 |
| O=CC1CN([N+](=O)[O-])CCO1 + methylamine (CN) ⇌ CN=CC1CN([N+](=O)[O-])CCO1 + water (O) | imine formation with methylamine | -7.0 | -5.5 |
| O=CC1CN([N+](=O)[O-])CCO1 + methanol (CO) ⇌ COC(O)C1CN([N+](=O)[O-])CCO1 | addition of methanol to the carbonyl group | -14.9 | -1.6 |
| O=CC1CN([N+](=O)[O-])CCO1 + water (O) ⇌ O=[N+]([O-])N1CCOC(C(O)O)C1 | hydration of the carbonyl group | -10.0 | 2.0 |
| NCc1ccc2cccc(Br)c2c1 + hydrogen chloride (Cl) ⇌ NCc1ccc2cccc(Cl)c2c1 + hydrogen bromide (Br) | exchange of bromine for chlorine | 1.0 | 1.0 |
| NCc1ccc2cccc(Br)c2c1 + chlorine (ClCl) ⇌ NCc1ccc2cc(Cl)cc(Br)c2c1 + hydrogen chloride (Cl) | chlorination of the aromatic ring | -28.9 | -28.4 |
| NCc1ccc2cccc(Br)c2c1 + nitric acid (O[N+](=O)[O-]) ⇌ NCc1cc([N+](=O)[O-])c2cccc(Br)c2c1 + water (O) | nitration of the aromatic ring with nitric acid | -26.3 | -24.8 |
| NCc1ccc2cccc(Br)c2c1 + nitric acid (O[N+](=O)[O-]) ⇌ NCc1ccc2c([N+](=O)[O-])ccc(Br)c2c1 + water (O) | nitration of the aromatic ring with nitric acid | -26.0 | -24.6 |
| NCc1ccc2cccc(Br)c2c1 + chlorine (ClCl) ⇌ NC(Cl)c1ccc2cccc(Br)c2c1 + hydrogen chloride (Cl) | chlorination of a saturated carbon | -34.0 | -32.9 |
| NCc1ccc2cccc(Br)c2c1 + chlorine (ClCl) ⇌ NCc1ccc2cccc(Br)c2c1Cl + hydrogen chloride (Cl) | chlorination of the aromatic ring | -19.5 | -18.4 |
| NCc1ccc2cccc(Br)c2c1 + methane (C) ⇌ methylamine (CN) + Cc1ccc2cccc(Br)c2c1 | exchange of groups with methane | 4.1 | 1.9 |
| CC(C)C1CCCN1 + chlorine (ClCl) ⇌ CC(C)C1CCC(Cl)N1 + hydrogen chloride (Cl) | chlorination of a saturated carbon | -36.9 | -36.2 |
| CC(C)C1CCCN1 + methane (C) ⇌ CC1CCCN1 + propane (CCC) | exchange of groups with methane | 4.4 | 2.4 |
| CC(C)C1CCCN1 + chlorine (ClCl) ⇌ CC(C)C1NCCC1Cl + hydrogen chloride (Cl) | chlorination of a saturated carbon | -31.6 | -31.0 |
| CC(C)c1ccc2ccc([N+](=O)[O-])cc2n1 + chlorine (ClCl) ⇌ CC(C)(Cl)c1ccc2ccc([N+](=O)[O-])cc2n1 + hydrogen chloride (Cl) | chlorination of a saturated carbon | -31.2 | -29.9 |
| CC(C)c1ccc2ccc([N+](=O)[O-])cc2n1 + nitric acid (O[N+](=O)[O-]) ⇌ CC(C)c1cc([N+](=O)[O-])c2ccc([N+](=O)[O-])cc2n1 + water (O) | nitration of the aromatic ring with nitric acid | -24.1 | -22.8 |
| CC(C)c1ccc2ccc([N+](=O)[O-])cc2n1 + 3 hydrogen ([H][H]) ⇌ CC(C)c1ccc2ccc(N)cc2n1 + 2 water (O) | reduction of the nitro group with hydrogen | -110.6 | -107.4 |
| CC(C)c1ccc2ccc([N+](=O)[O-])cc2n1 + chlorine (ClCl) ⇌ CC(CCl)c1ccc2ccc([N+](=O)[O-])cc2n1 + hydrogen chloride (Cl) | chlorination of a saturated carbon | -29.1 | -28.2 |
| CC(C)c1ccc2ccc([N+](=O)[O-])cc2n1 + chlorine (ClCl) ⇌ CC(C)c1nc2cc([N+](=O)[O-])ccc2cc1Cl + hydrogen chloride (Cl) | chlorination of the aromatic ring | -28.1 | -27.3 |
| CC(C)c1ccc2ccc([N+](=O)[O-])cc2n1 + nitric acid (O[N+](=O)[O-]) ⇌ CC(C)c1ccc2cc([N+](=O)[O-])c([N+](=O)[O-])cc2n1 + water (O) | nitration of the aromatic ring with nitric acid | -19.6 | -18.0 |
| CC(C)c1ccc2ccc([N+](=O)[O-])cc2n1 + methane (C) ⇌ ethane (CC) + CCc1ccc2ccc([N+](=O)[O-])cc2n1 | exchange of groups with methane | 4.2 | 3.0 |
| CC(C)c1ccc2ccc([N+](=O)[O-])cc2n1 + chlorine (ClCl) ⇌ CC(C)c1cc(Cl)c2ccc([N+](=O)[O-])cc2n1 + hydrogen chloride (Cl) | chlorination of the aromatic ring | -28.9 | -28.4 |